Distorted molecules: calculated positions (Å), displacements from the relaxed shape (Å), forces (kJ/mol/Å, ±0.9) and work on the way back, half of force times distance (kJ/mol); atoms in the order of the SMILES, hydrogens last

# N#Cc1nccc(C(F)F)n1

Positions:
N1 1.871 -3.587 0.074
C2 1.483 -2.589 -0.080
C3 0.709 -1.427 -0.503
N4 1.216 -0.938 -1.774
C5 0.620 0.614 -1.797
C6 -0.087 0.784 -0.746
C7 -0.490 0.371 0.401
C8 -1.179 0.887 1.623
F9 -0.798 1.971 1.894
F10 -2.490 1.207 1.211
N11 0.216 -0.844 0.729
H12 1.005 1.072 -2.533
H13 -0.621 2.042 -0.934
H14 -1.118 0.114 2.368

Displacements:
N1 0.011 0.128 0.135
C2 0.073 0.071 0.129
C3 -0.139 -0.088 -0.109
N4 0.102 -0.195 -0.221
C5 0.032 0.139 -0.089
C6 0.094 -0.296 -0.018
C7 -0.106 0.020 -0.035
C8 0.023 -0.020 0.052
F9 -0.134 -0.109 -0.088
F10 -0.034 0.031 0.076
N11 0.093 0.019 0.108
H12 0.207 0.103 0.113
H13 -0.019 -0.024 -0.078
H14 0.134 -0.104 -0.042

Forces:
N1 429.2 -972.2 190.6
C2 -503.6 892.3 -276.9
C3 402.5 118.6 74.3
N4 -393.8 311.7 352.5
C5 198.9 -1066.7 277.5
C6 -450.7 1114.6 -296.9
C7 266.6 -747.3 489.9
C8 -435.6 -559.9 -471.9
F9 474.0 896.6 377.7
F10 -59.5 -170.1 24.5
N11 -210.5 121.3 -377.9
H12 200.0 371.1 -487.4
H13 123.7 -293.9 60.8
H14 -41.3 -16.0 63.1

Work:
N1 47.0
C2 4.6
C3 37.2
N4 89.4
C5 83.3
C6 183.5
C7 30.2
C8 11.7
F9 97.2
F10 0.7
N11 29.0
H12 -12.3
H13 0.0
H14 3.3

Sum of the work: 604.8 kJ/mol. Energy above the relaxed shape: 693.2 kJ/mol

# CC#C[SiH3]

Positions:
C1 -0.628 1.451 1.548
C2 -0.244 0.513 0.543
C3 0.128 -0.278 -0.301
Si4 0.646 -1.463 -1.584
H5 -0.199 1.249 2.524
H6 -1.761 1.422 1.665
H7 -0.400 2.485 1.253
H8 0.775 -0.796 -2.885
H9 1.969 -2.045 -1.165
H10 -0.287 -2.547 -1.709

Displacements:
C1 0.043 -0.018 -0.007
C2 -0.011 -0.001 -0.002
C3 -0.001 0.004 -0.003
Si4 -0.026 0.007 -0.028
H5 0.017 0.004 0.007
H6 -0.008 -0.009 -0.006
H7 -0.006 0.004 -0.017
H8 -0.018 -0.001 -0.025
H9 -0.012 -0.015 0.013
H10 0.022 0.016 -0.043

Forces:
C1 -203.0 101.0 53.6
C2 58.9 -65.2 -61.0
C3 -15.0 -4.3 -12.6
Si4 97.1 26.6 45.3
H5 14.2 -6.9 -2.3
H6 129.0 0.5 -3.6
H7 11.4 -34.3 9.4
H8 3.2 8.0 -4.7
H9 -41.8 22.8 -22.1
H10 -54.1 -48.2 -2.1

Work:
C1 5.5
C2 0.2
C3 0.0
Si4 1.8
H5 -0.1
H6 0.5
H7 0.2
H8 0.0
H9 0.1
H10 0.9

Sum of the work: 9.0 kJ/mol. Energy above the relaxed shape: 9.4 kJ/mol

# C=C[C@H](OC(=O)CB(O)O)C1CCC1

Positions:
C1 -1.938 2.162 2.150
C2 -0.944 2.066 1.299
C3 -0.645 0.814 0.538
O4 0.765 0.485 0.753
C5 1.026 -0.743 0.951
O6 0.252 -1.681 0.997
C7 2.559 -0.975 1.225
B8 3.086 -2.391 0.763
O9 2.259 -3.463 0.558
O10 4.433 -2.527 0.642
C11 -0.803 1.009 -0.922
C12 -2.286 1.228 -1.435
C13 -1.886 0.398 -2.709
C14 -0.680 -0.185 -1.886
H15 -2.136 3.041 2.773
H16 -2.559 1.282 2.372
H17 -0.298 2.887 1.144
H18 -1.275 -0.035 0.859
H19 3.118 -0.165 0.804
H20 2.658 -0.945 2.272
H21 1.330 -3.216 0.714
H22 4.669 -3.458 0.396
H23 -0.188 1.875 -1.302
H24 -2.612 2.258 -1.615
H25 -2.996 0.723 -0.851
H26 -1.570 1.075 -3.560
H27 -2.685 -0.259 -3.110
H28 -0.994 -1.102 -1.374
H29 0.247 -0.364 -2.404

Displacements:
C1 0.007 0.026 -0.029
C2 -0.015 0.010 -0.023
C3 -0.013 -0.016 0.012
O4 -0.001 -0.014 -0.008
C5 -0.044 0.039 -0.025
O6 0.005 -0.004 0.013
C7 0.025 0.010 0.000
B8 0.004 0.010 -0.005
O9 -0.011 -0.001 0.010
O10 0.003 0.005 0.011
C11 0.018 -0.034 0.034
C12 -0.022 -0.032 0.030
C13 0.008 -0.026 0.002
C14 0.039 -0.013 0.020
H15 0.025 -0.009 0.060
H16 0.027 -0.003 0.008
H17 -0.011 -0.024 0.000
H18 -0.032 -0.029 -0.006
H19 0.011 -0.004 -0.002
H20 -0.013 -0.021 -0.038
H21 -0.019 -0.016 0.026
H22 -0.001 -0.029 0.010
H23 -0.020 0.024 -0.008
H24 -0.006 -0.024 -0.009
H25 -0.021 -0.007 -0.021
H26 -0.032 0.014 -0.040
H27 -0.043 0.002 -0.010
H28 0.018 -0.016 0.016
H29 0.022 -0.026 0.016

Forces:
C1 -113.4 -37.6 140.4
C2 31.5 -83.3 -16.7
C3 -16.0 0.7 6.9
O4 -118.1 211.1 -15.4
C5 300.6 -305.8 105.4
O6 -58.1 32.3 -17.2
C7 -186.6 -21.6 -158.9
B8 -53.3 -40.5 2.2
O9 22.9 37.0 8.2
O10 40.9 -142.0 -45.9
C11 -66.6 123.1 -151.5
C12 175.9 62.1 -139.2
C13 -16.1 64.0 -39.3
C14 -112.9 -13.8 -19.3
H15 11.0 -21.7 -52.4
H16 18.7 43.2 -18.7
H17 63.6 73.9 -29.9
H18 39.5 40.7 7.0
H19 38.3 44.7 -12.3
H20 17.6 17.1 144.6
H21 33.4 9.1 -5.5
H22 -33.2 130.4 35.1
H23 -41.5 -79.9 51.8
H24 10.9 -22.7 18.8
H25 -88.1 -72.2 86.7
H26 -14.9 -70.9 103.6
H27 69.3 10.0 31.0
H28 11.0 9.2 -10.2
H29 33.4 3.3 -9.3

Work:
C1 2.9
C2 0.5
C3 -0.1
O4 1.4
C5 13.9
O6 0.3
C7 2.4
B8 0.3
O9 0.1
O10 0.5
C11 5.3
C12 5.0
C13 0.9
C14 2.3
H15 1.3
H16 -0.1
H17 1.2
H18 1.2
H19 -0.1
H20 3.0
H21 0.5
H22 1.7
H23 0.8
H24 -0.2
H25 -0.3
H26 2.3
H27 1.6
H28 0.1
H29 -0.3

Sum of the work: 48.6 kJ/mol. Energy above the relaxed shape: 48.7 kJ/mol

# CC(=O)O[C@H](Br)CCCN

Positions:
C1 -2.929 -1.261 1.197
C2 -2.028 -0.145 0.900
O3 -1.900 0.854 1.592
O4 -1.416 -0.245 -0.270
C5 -0.622 0.841 -0.726
Br6 -1.778 2.048 -1.749
C7 0.494 0.338 -1.616
C8 1.414 -0.650 -0.828
C9 1.869 -0.124 0.533
N10 2.532 1.212 0.337
H11 -3.840 -1.188 0.538
H12 -3.225 -1.262 2.204
H13 -2.406 -2.231 0.869
H14 -0.302 1.414 0.131
H15 0.133 -0.169 -2.461
H16 1.071 1.179 -1.914
H17 0.919 -1.604 -0.678
H18 2.272 -0.895 -1.447
H19 2.572 -0.851 0.958
H20 1.078 -0.002 1.223
H21 2.711 1.585 1.292
H22 3.367 1.166 -0.195

Displacements:
C1 -0.002 0.020 0.025
C2 0.009 -0.036 -0.003
O3 -0.007 0.006 -0.019
O4 -0.018 0.020 0.020
C5 0.002 0.015 0.009
Br6 -0.011 0.025 0.033
C7 -0.017 0.023 -0.034
C8 -0.003 -0.004 -0.019
C9 -0.027 -0.016 0.001
N10 0.032 -0.001 -0.033
H11 -0.030 0.007 -0.002
H12 0.001 0.013 -0.010
H13 0.017 -0.022 -0.047
H14 -0.002 -0.016 0.027
H15 0.030 0.014 0.001
H16 -0.004 -0.003 0.003
H17 0.022 -0.014 -0.037
H18 -0.010 -0.022 -0.010
H19 0.005 -0.006 -0.026
H20 0.030 -0.002 0.011
H21 -0.048 -0.013 0.024
H22 0.016 0.021 -0.022

Forces:
C1 -1.0 -209.7 -246.2
C2 -4.4 272.9 117.1
O3 -11.8 -102.5 -18.0
O4 66.9 -80.9 -139.1
C5 -34.9 -15.5 -11.6
Br6 2.4 -0.1 6.9
C7 53.5 -70.2 217.3
C8 -56.2 37.0 12.6
C9 206.7 46.9 -157.3
N10 -173.6 -20.3 205.9
H11 88.2 5.2 61.1
H12 -20.7 -7.1 114.4
H13 -84.4 122.4 70.9
H14 16.8 15.8 -5.3
H15 -71.2 -48.3 -112.9
H16 35.6 69.2 -26.7
H17 -32.5 -9.1 2.3
H18 27.0 19.0 -8.1
H19 -15.1 -2.4 5.3
H20 -92.3 20.3 58.7
H21 20.6 -18.3 -127.2
H22 80.6 -24.4 -20.0

Work:
C1 5.2
C2 5.1
O3 0.1
O4 2.8
C5 0.2
Br6 -0.1
C7 5.0
C8 0.1
C9 3.2
N10 6.2
H11 1.4
H12 0.6
H13 3.7
H14 0.2
H15 1.5
H16 0.2
H17 0.3
H18 0.3
H19 0.1
H20 1.1
H21 1.9
H22 -0.6

Sum of the work: 38.5 kJ/mol. Energy above the relaxed shape: 38.6 kJ/mol

# CCOC(=O)COS(=O)(=O)O

Positions:
C1 0.710 2.786 1.798
C2 0.237 1.343 1.671
O3 0.754 0.942 0.225
C4 0.226 -0.226 -0.059
O5 -0.281 -1.022 0.780
C6 0.553 -0.446 -1.476
O7 0.525 -1.912 -1.799
S8 -1.109 -2.294 -2.035
O9 -1.850 -1.116 -2.212
O10 -0.926 -3.454 -3.059
O11 -1.402 -2.998 -0.684
H12 1.690 2.899 1.700
H13 0.126 3.393 1.018
H14 0.493 3.210 2.779
H15 -0.896 1.172 1.738
H16 0.767 0.695 2.385
H17 1.719 -0.345 -1.552
H18 0.170 0.263 -2.135
H19 -1.279 -2.446 0.138

Displacements:
C1 0.063 -0.018 -0.055
C2 0.006 -0.024 -0.025
O3 0.150 -0.017 -0.131
C4 -0.013 0.034 -0.064
O5 0.056 0.015 0.047
C6 -0.083 0.088 -0.046
O7 0.085 -0.024 0.003
S8 -0.050 0.105 -0.035
O9 0.033 0.131 -0.102
O10 0.096 -0.063 -0.062
O11 -0.089 0.122 -0.034
H12 -0.031 -0.014 -0.025
H13 -0.016 -0.041 -0.107
H14 0.112 0.061 -0.072
H15 -0.052 -0.059 -0.065
H16 0.035 -0.014 -0.017
H17 0.020 -0.002 -0.003
H18 0.096 0.126 -0.058
H19 -0.192 0.035 0.075

Forces:
C1 -537.9 23.1 -51.4
C2 56.9 33.1 -65.5
O3 -198.2 55.0 326.4
C4 -18.1 -167.3 197.1
O5 83.5 209.3 -237.0
C6 471.6 -351.7 31.0
O7 -328.1 246.0 -35.8
S8 440.8 -645.5 -292.1
O9 -66.5 65.8 -25.6
O10 -167.9 468.3 373.5
O11 -60.6 -7.0 36.9
H12 403.2 17.8 -88.6
H13 107.2 -60.6 111.5
H14 -42.4 -20.7 3.9
H15 182.1 31.2 -35.0
H16 -37.2 3.6 -47.8
H17 -198.6 30.2 34.0
H18 -117.9 54.7 -125.0
H19 28.2 14.6 -110.5

Work:
C1 15.7
C2 -0.6
O3 36.7
C4 9.0
O5 1.7
C6 35.8
O7 16.9
S8 39.8
O9 -4.5
O10 34.4
O11 -1.6
H12 5.3
H13 5.6
H14 3.1
H15 4.5
H16 0.3
H17 2.1
H18 -1.4
H19 6.6

Sum of the work: 209.3 kJ/mol. Energy above the relaxed shape: 221.9 kJ/mol